Conformers of O=C[C@@H]1C[C@@H](CCO)C[C@@H]2c3nn(C(F)(F)F)nc3SCS[C@@H]2C1, calculated (gas phase, atoms numbered as in the SMILES, hydrogens last, from a machine-learned potential, ±0.1 kcal/mol)

| conformer | shape | ΔE (kcal/mol) |
| --- | --- | --- |
| 1 | O1-C2-C3-C4 -1°; C4-C5-C6-C7 -163°; C5-C6-C7-O8 62°; C6-C7-O8-H34 -73°; N12-N13-C14-F15 -158°; hydrogen bond O8-H···N12 2.14 Å | 0.00 |
| 2 | O1-C2-C3-C4 2°; C4-C5-C6-C7 -80°; C5-C6-C7-O8 68°; C6-C7-O8-H34 -81°; N12-N13-C14-F15 39°; hydrogen bond O8-H···O1 1.95 Å | 0.63 |
| 3 | O1-C2-C3-C4 -15°; C4-C5-C6-C7 -75°; C5-C6-C7-O8 176°; C6-C7-O8-H34 62°; N12-N13-C14-F15 159° | 0.97 |
| 4 | O1-C2-C3-C4 -16°; C4-C5-C6-C7 -175°; C5-C6-C7-O8 -80°; C6-C7-O8-H34 180°; N12-N13-C14-F15 -37° | 1.34 |
| 5 | O1-C2-C3-C4 143°; C4-C5-C6-C7 -75°; C5-C6-C7-O8 -69°; C6-C7-O8-H34 64°; N12-N13-C14-F15 -37° | 1.85 |